# Reaction enthalpies from bond strengths (computed, gas phase, 298.15 K, bond dissociation enthalpies in kJ/mol, ±2 kJ/mol)

CC(=O)c1ccc(C(N)=O)nn1 + O → CC(=O)O + NC(=O)c1cccnn1: ΔH -20.9 kJ/mol
  broken: C-C in CC(=O)c1ccc(C(N)=O)nn1 398.7, O-H in O 496.4
  formed: C-O in CC(=O)O 457.5, C-H in NC(=O)c1cccnn1 458.5

C(=CC1CCC1)c1ccccc1 + O → Oc1ccccc1 + C=CC1CCC1: ΔH 53.9 kJ/mol
  broken: C-C in C(=CC1CCC1)c1ccccc1 488.3, O-H in O 496.4
  formed: C-O in Oc1ccccc1 465.9, C-H in C=CC1CCC1 464.9

C=CC=CC(=O)c1ccc(Cl)cc1 + CCl → CC(=O)c1ccc(Cl)cc1 + C=CC=CCl: ΔH -0.5 kJ/mol
  broken: C-C in C=CC=CC(=O)c1ccc(Cl)cc1 407.6, C-Cl in CCl 349.7
  formed: C-C in CC(=O)c1ccc(Cl)cc1 356.6, C-Cl in C=CC=CCl 401.2

CC(=O)C(=O)Cc1ccc(C#N)cc1 + CCl → CC(C)=O + N#Cc1ccc(CC(=O)Cl)cc1: ΔH -41.5 kJ/mol
  broken: C-C in CC(=O)C(=O)Cc1ccc(C#N)cc1 311.3, C-Cl in CCl 349.7
  formed: C-C in CC(C)=O 352.2, C-Cl in N#Cc1ccc(CC(=O)Cl)cc1 350.3